# Conformers (computed, gas phase, atoms numbered as in the SMILES, hydrogens last, ±0.1 kcal/mol)

## CS/C=C/C=C/S(C)(=O)=O

{"conformer": "1", "shape": "C1-S2-C3-C4 176°; C3-C4-C5-C6 180°; C5-C6-S7-C8 -112°", "relative_energy_kcal_per_mol": 0.00}
{"conformer": "2", "shape": "C1-S2-C3-C4 -173°; C3-C4-C5-C6 180°; C5-C6-S7-C8 -111°", "relative_energy_kcal_per_mol": 0.03}
{"conformer": "3", "shape": "C1-S2-C3-C4 160°; C3-C4-C5-C6 -25°; C5-C6-S7-C8 114°", "relative_energy_kcal_per_mol": 2.87}

## CS/C=C/C=C\S(C)(=O)=O

{"conformer": "1", "shape": "C1-S2-C3-C4 -178°; C3-C4-C5-C6 177°; C5-C6-S7-C8 -89°", "relative_energy_kcal_per_mol": 0.00}
{"conformer": "2", "shape": "C1-S2-C3-C4 -171°; C3-C4-C5-C6 177°; C5-C6-S7-C8 -86°", "relative_energy_kcal_per_mol": 0.01}
{"conformer": "3", "shape": "C1-S2-C3-C4 177°; C3-C4-C5-C6 -176°; C5-C6-S7-C8 83°", "relative_energy_kcal_per_mol": 0.01}
{"conformer": "4", "shape": "C1-S2-C3-C4 180°; C3-C4-C5-C6 -180°; C5-C6-S7-C8 180°", "relative_energy_kcal_per_mol": 2.29}

## CS/C=C\C=C/S(C)(=O)=O

{"conformer": "1", "shape": "C1-S2-C3-C4 163°; C3-C4-C5-C6 170°; C5-C6-S7-C8 -78°", "relative_energy_kcal_per_mol": 0.00}
{"conformer": "2", "shape": "C1-S2-C3-C4 158°; C3-C4-C5-C6 171°; C5-C6-S7-C8 -86°", "relative_energy_kcal_per_mol": 0.02}
{"conformer": "3", "shape": "C1-S2-C3-C4 160°; C3-C4-C5-C6 171°; C5-C6-S7-C8 -90°", "relative_energy_kcal_per_mol": 0.03}
{"conformer": "4", "shape": "C1-S2-C3-C4 -179°; C3-C4-C5-C6 180°; C5-C6-S7-C8 179°", "relative_energy_kcal_per_mol": 2.20}

## CS/C=C\C=C\S(C)(=O)=O

{"conformer": "1", "shape": "C1-S2-C3-C4 165°; C3-C4-C5-C6 175°; C5-C6-S7-C8 112°", "relative_energy_kcal_per_mol": 0.00}
{"conformer": "2", "shape": "C1-S2-C3-C4 -173°; C3-C4-C5-C6 -178°; C5-C6-S7-C8 -111°", "relative_energy_kcal_per_mol": 0.01}
{"conformer": "3", "shape": "C1-S2-C3-C4 -177°; C3-C4-C5-C6 -179°; C5-C6-S7-C8 111°", "relative_energy_kcal_per_mol": 0.05}
{"conformer": "4", "shape": "C1-S2-C3-C4 -168°; C3-C4-C5-C6 -177°; C5-C6-S7-C8 112°", "relative_energy_kcal_per_mol": 0.06}

## CS/C=C\C=C\[S@](C)=O

{"conformer": "1", "shape": "C1-S2-C3-C4 -172°; C3-C4-C5-C6 -179°; C5-C6-S7-C8 118°", "relative_energy_kcal_per_mol": 0.00}
{"conformer": "2", "shape": "C1-S2-C3-C4 174°; C3-C4-C5-C6 10°; C5-C6-S7-C8 119°", "relative_energy_kcal_per_mol": 0.81}
{"conformer": "3", "shape": "C1-S2-C3-C4 -171°; C3-C4-C5-C6 -176°; C5-C6-S7-C8 -121°", "relative_energy_kcal_per_mol": 1.12}
{"conformer": "4", "shape": "C1-S2-C3-C4 168°; C3-C4-C5-C6 178°; C5-C6-S7-C8 -120°", "relative_energy_kcal_per_mol": 1.17}
{"conformer": "5", "shape": "C1-S2-C3-C4 1°; C3-C4-C5-C6 180°; C5-C6-S7-C8 118°", "relative_energy_kcal_per_mol": 1.61}

## CS/C=C\C=C\SC

{"conformer": "1", "shape": "C1-S2-C3-C4 -157°; C3-C4-C5-C6 -178°; C5-C6-S7-C8 -156°", "relative_energy_kcal_per_mol": 0.00}
{"conformer": "2", "shape": "C1-S2-C3-C4 157°; C3-C4-C5-C6 176°; C5-C6-S7-C8 -153°", "relative_energy_kcal_per_mol": 0.02}
{"conformer": "3", "shape": "C1-S2-C3-C4 -152°; C3-C4-C5-C6 -176°; C5-C6-S7-C8 153°", "relative_energy_kcal_per_mol": 0.05}
{"conformer": "4", "shape": "C1-S2-C3-C4 171°; C3-C4-C5-C6 178°; C5-C6-S7-C8 -152°", "relative_energy_kcal_per_mol": 0.07}
{"conformer": "5", "shape": "C1-S2-C3-C4 180°; C3-C4-C5-C6 180°; C5-C6-S7-C8 -180°", "relative_energy_kcal_per_mol": 0.29}